Enthalpies of isomers (calculated, gas phase, 298.15 K)

**C11H13NO3S (±0.03 eV)**

isomer: relative enthalpy (eV)
COC(=O)CC(=S)OCc1ccc(N)cc1: 0.000
COc1ccc(COC(=S)CC(N)=O)cc1: 0.107

**C5H9NO2 (±0.008 eV)**

CCO/C=C/C(N)=O: 0.000
CCO/C=C\C(N)=O: 0.062

**C6H12Si (±0.007 eV)**

[SiH3]/C=C/C1CCC1: 0.000
[SiH3]/C=C\C1CCC1: 0.063

**C14H21F3N6O (±0.015 eV)**

FC(F)(F)N1N[C@H](Oc2[nH]nc3c2CCCCNC3)[C@H]2NCC[C@H]21: 0.000
FC(F)(F)N1N[C@H](Oc2[nH]nc3c2CCCCNC3)[C@@H]2NCC[C@@H]21: 0.138
FC(F)(F)N1N[C@H](Oc2[nH]nc3c2CCCCNC3)[C@H]2NCC[C@@H]21: 0.728
FC(F)(F)N1N[C@H](Oc2[nH]nc3c2CCCCNC3)[C@@H]2NCC[C@H]21: 0.765

**C10H11NO2 (±0.01 eV)**

NC/C=C/c1cccc(C(=O)O)c1: 0.000
NC/C=C\c1cccc(C(=O)O)c1: 0.082

**C11H10BrClO2 (±0.03 eV)**

C=C[C@H](Br)OC(=O)Cc1ccc(Cl)cc1: 0.000
C=C[C@H](OC(=O)CBr)c1ccc(Cl)cc1: 0.104

**C16H11N5O3 (±0.04 eV)**

O=C(O)c1cccc(COc2ccc(C#Cc3nnn[nH]3)nc2)c1: 0.000
C=C(Oc1cccnn1)c1ccc(C=O)cc1/N=C/c1cnon1: 1.962

**C9H9NSi (±0.009 eV)**

N#C/C=C/c1cccc([SiH3])c1: 0.000
N#C/C=C\c1cccc([SiH3])c1: 0.020